Bond dissociation enthalpies (calculated, gas phase, 298.15 K, machine-learned potential, ±2 kJ/mol)

NCNC(=O)c1cccc(C(N)=O)c1:

bond: radicals formed, bond dissociation enthalpy (kJ/mol)
C-N: [NH2] + [CH2]NC(=O)c1cccc(C(N)=O)c1, 346
C-N: [CH2]N + [NH]C(=O)c1cccc(C(N)=O)c1, 383
C-N: [NH]CN + NC(=O)c1cccc([C]=O)c1, 407
C-C: NCN[C]=O + NC(=O)c1c[c]ccc1, 426
C-C: NCNC(=O)c1c[c]ccc1 + N[C]=O, 423
C-N: NCNC(=O)c1cccc([C]=O)c1 + [NH2], 413
N-H: [NH]CNC(=O)c1cccc(C(N)=O)c1 + [H], 427
C-H: N[CH]NC(=O)c1cccc(C(N)=O)c1 + [H], 389
N-H: NC[N]C(=O)c1cccc(C(N)=O)c1 + [H], 447
C-H: NCNC(=O)c1[c]ccc(C(N)=O)c1 + [H], 465
C-H: NCNC(=O)c1c[c]cc(C(N)=O)c1 + [H], 473
C-H: NCNC(=O)c1cc[c]c(C(N)=O)c1 + [H], 465
N-H: [NH]C(=O)c1cccc(C(=O)NCN)c1 + [H], 464
C-H: NCNC(=O)c1[c]c(C(N)=O)ccc1 + [H], 469

NCNC(=O)c1cccc(C=O)c1:

C-N: [NH2] + [CH2]NC(=O)c1cccc(C=O)c1, 345
C-N: [CH2]N + [NH]C(=O)c1cccc(C=O)c1, 383
C-N: [NH]CN + O=[C]c1cccc(C=O)c1, 408
C-C: NCN[C]=O + O=Cc1c[c]ccc1, 424
C-C: NCNC(=O)c1c[c]ccc1 + [CH]=O, 415
N-H: [NH]CNC(=O)c1cccc(C=O)c1 + [H], 427
C-H: N[CH]NC(=O)c1cccc(C=O)c1 + [H], 389
N-H: NC[N]C(=O)c1cccc(C=O)c1 + [H], 448
C-H: NCNC(=O)c1[c]ccc(C=O)c1 + [H], 478
C-H: NCNC(=O)c1c[c]cc(C=O)c1 + [H], 474
C-H: NCNC(=O)c1cc[c]c(C=O)c1 + [H], 475
C-H: NCNC(=O)c1cccc([C]=O)c1 + [H], 382
C-H: NCNC(=O)c1[c]c(C=O)ccc1 + [H], 469

NCNC(=O)c1cccc(CO)c1:

C-N: [NH2] + [CH2]NC(=O)c1cccc(CO)c1, 346
C-N: [CH2]N + [NH]C(=O)c1cccc(CO)c1, 381
C-N: [NH]CN + O=[C]c1cccc(CO)c1, 405
C-C: NCN[C]=O + OCc1c[c]ccc1, 424
C-C: NCNC(=O)c1c[c]ccc1 + [CH2]O, 416
C-O: [CH2]c1cccc(C(=O)NCN)c1 + [OH], 342
N-H: [NH]CNC(=O)c1cccc(CO)c1 + [H], 426
C-H: N[CH]NC(=O)c1cccc(CO)c1 + [H], 390
N-H: NC[N]C(=O)c1cccc(CO)c1 + [H], 447
C-H: NCNC(=O)c1[c]ccc(CO)c1 + [H], 465
C-H: NCNC(=O)c1c[c]cc(CO)c1 + [H], 472
C-H: NCNC(=O)c1cc[c]c(CO)c1 + [H], 472
C-H: NCNC(=O)c1cccc([CH]O)c1 + [H], 356
O-H: NCNC(=O)c1cccc(C[O])c1 + [H], 439
C-H: NCNC(=O)c1[c]c(CO)ccc1 + [H], 466

NCNC(=O)c1cccc(F)c1:

C-N: [NH2] + [CH2]NC(=O)c1cccc(F)c1, 346
C-N: [CH2]N + [NH]C(=O)c1cccc(F)c1, 381
C-N: [NH]CN + O=[C]c1cccc(F)c1, 405
C-C: NCN[C]=O + Fc1c[c]ccc1, 422
C-F: NCNC(=O)c1c[c]ccc1 + [F], 528
N-H: [NH]CNC(=O)c1cccc(F)c1 + [H], 426
C-H: N[CH]NC(=O)c1cccc(F)c1 + [H], 390
N-H: NC[N]C(=O)c1cccc(F)c1 + [H], 446
C-H: NCNC(=O)c1[c]ccc(F)c1 + [H], 468
C-H: NCNC(=O)c1c[c]cc(F)c1 + [H], 473
C-H: NCNC(=O)c1cc[c]c(F)c1 + [H], 483
C-H: NCNC(=O)c1[c]c(F)ccc1 + [H], 475